Bond strengths of O=C(O)CCC(F)(F)F, computed (isolated molecules, 298.15 K, machine-learned potential, ±2 kJ/mol)

bond: radicals formed, bond dissociation enthalpy (kJ/mol)
C-C: [CH2]C(=O)O + [CH2]C(F)(F)F, 373.5
C-C: O=[C]O + [CH2]CC(F)(F)F, 390.7
C-H: O=C(O)[CH]CC(F)(F)F + [H] (hydrogen atom), 400.8
C-C: [CH2]CC(=O)O + F[C](F)F, 423.4
C-H: O=C(O)C[CH]C(F)(F)F + [H] (hydrogen atom), 429.7
C-O: O=[C]CCC(F)(F)F + [OH] (hydroxyl radical), 460.7
O-H: [O]C(=O)CCC(F)(F)F + [H] (hydrogen atom), 464.3
C-F: O=C(O)CC[C](F)F + [F] (fluorine atom), 535.1